Electron affinities of radicals (calculated, gas phase, 298.15 K, from a machine-learned potential, ±0.6 kcal/mol)

radical: anion, electron affinity (kcal/mol)
COC1CCC(C[O])CC1: COC1CCC(C[O-])CC1, 45.5
O=C([CH]Br)Nc1cccc(Br)c1: O=C([CH-]Br)Nc1cccc(Br)c1, 54.4
[O]CNC(=O)c1cccc(C(=O)O)c1: O=C(O)c1cccc(C(=O)NC[O-])c1, 66.0
O=C(CBr)[N]c1cccc(Br)c1: O=C(CBr)[N-]c1cccc(Br)c1, 75.0
O=C(O)c1cccc(C(=O)[N]CO)c1: O=C(O)c1cccc(C(=O)[N-]CO)c1, 79.3
[O]C(=O)c1cccc(C(=O)NCO)c1: O=C([O-])c1cccc(C(=O)NCO)c1, 91.8